# Calculated enthalpies of isomers (isolated molecules, 298.15 K)

## C9H16O (±0.009 eV)

| isomer | enthalpy above the lowest of these (eV) |
| --- | --- |
| C=C[C@@H]1C[C@@H](C(C)C)CO1 | 0.000 |
| C=C[C@@H]1C[C@H](C(C)C)CO1 | 0.003 |

## C16H18O2 (±0.03 eV)

| isomer | enthalpy above the lowest of these (eV) |
| --- | --- |
| COc1ccc(C[C@@H](O)Cc2ccccc2)cc1 | 0.000 |
| C#CC/C=C/CO[C@@H](C=C)c1ccc(OC)cc1 | 3.576 |

## C12H15N3O3S (±0.04 eV)

| isomer | enthalpy above the lowest of these (eV) |
| --- | --- |
| O=C(Nc1ccc(S)c(C(=O)O)c1)N[C@@H]1CCCN1 | 0.000 |
| N#Cc1ccc(O[C@@H]2CCN[C@H](S(N)(=O)=O)C2)cc1 | 1.759 |
| CS(=O)(=O)[C@@H](Oc1n[nH]cc1CN)c1ccccc1 | 2.530 |
| NC(=O)[C@@H]1CCC[C@@]2(S(=O)(=O)c3cccnn3)C[C@@H]12 | 2.747 |
| Cc1ccnnc1OCc1ccn(C)c1S(C)(=O)=O | 2.976 |
| O=C(N[C@@H]1Oc2nncc(CO)c2CS1)C1CCC1 | 3.147 |
| O=C([C@@H]1CCNC1)S(=O)(=O)[C@H]1CCc2ccnnc21 | 3.152 |

## C12H13NO5 (±0.03 eV)

| isomer | enthalpy above the lowest of these (eV) |
| --- | --- |
| COc1c(C)oc2nccc(O[C@@H](C)C(=O)O)c12 | 0.000 |
| O=C(O)c1ccc(O[C@@H]2C[C@@H](/C=N/O)CO2)cc1 | 0.848 |
| COC(=O)[C@@](C#CCN)(CC(=O)O)c1ccoc1 | 1.409 |